# Conformers, calculated (gas phase, atoms numbered as in the SMILES, hydrogens last, from a machine-learned potential, ±0.4 kJ/mol)

## COC(CO)(CCC#N)OC

conformer	shape	ΔE (kJ/mol)
1	C1-O2-C3-C4 180°; O2-C3-C4-O5 -179°; C3-C4-O5-H17 47°; O2-C3-C6-C7 -56°; C3-C6-C7-C8 170°	0.0
2	C1-O2-C3-C4 177°; O2-C3-C4-O5 -179°; C3-C4-O5-H17 48°; O2-C3-C6-C7 -63°; C3-C6-C7-C8 69°	2.4
3	C1-O2-C3-C4 -179°; O2-C3-C4-O5 43°; C3-C4-O5-H17 -47°; O2-C3-C6-C7 179°; C3-C6-C7-C8 -78°; hydrogen bond O5-H···O2 2.11 Å	6.2
4	C1-O2-C3-C4 179°; O2-C3-C4-O5 179°; C3-C4-O5-H17 178°; O2-C3-C6-C7 -54°; C3-C6-C7-C8 171°	6.9
5	C1-O2-C3-C4 62°; O2-C3-C4-O5 52°; C3-C4-O5-H17 -45°; O2-C3-C6-C7 29°; C3-C6-C7-C8 175°	7.1

## COC(CO)(CCC(=O)O)OC

conformer	shape	ΔE (kJ/mol)
1	C1-O2-C3-C4 -56°; O2-C3-C4-O5 -172°; C3-C4-O5-H18 -57°; O2-C3-C6-C7 69°; C3-C6-C7-C8 -172°	0.0
2	C1-O2-C3-C4 64°; O2-C3-C4-O5 45°; C3-C4-O5-H18 -36°; O2-C3-C6-C7 -62°; C3-C6-C7-C8 176°; hydrogen bond O5-H···O2 2.22 Å	4.1
3	C1-O2-C3-C4 -179°; O2-C3-C4-O5 -53°; C3-C4-O5-H18 53°; O2-C3-C6-C7 52°; C3-C6-C7-C8 -172°	4.4
4	C1-O2-C3-C4 -177°; O2-C3-C4-O5 -43°; C3-C4-O5-H18 46°; O2-C3-C6-C7 93°; C3-C6-C7-C8 179°; hydrogen bond O5-H···O2 2.12 Å	8.4
5	C1-O2-C3-C4 -54°; O2-C3-C4-O5 78°; C3-C4-O5-H18 45°; O2-C3-C6-C7 -26°; C3-C6-C7-C8 69°; hydrogen bond O5-H···O11 2.12 Å	9.7